**Conformers (computed, isolated molecules, atoms numbered as in the SMILES, hydrogens last, from a machine-learned potential, ±0.4 kJ/mol)**

**CC[C@@H]1C[C@](C#Cn2cnc3ccccc32)(CO)CO[C@H]1B(O)O**

{"conformer": "1", "shape": "C1-C2-C3-C4 -63°; C4-C5-C17-O18 178°; C5-C17-O18-H40 -64°; O20-C21-B22-O23 -172°; C21-B22-O23-H44 179°; C2 on C3 equatorial; C6 on C5 axial; C17 on C5 equatorial; B22 on C21 equatorial; hydrogen bond O24-H···O20 2.06 Å", "delta_e_kj_per_mol": 0.00}
{"conformer": "2", "shape": "C1-C2-C3-C4 -55°; C4-C5-C17-O18 62°; C5-C17-O18-H40 63°; O20-C21-B22-O23 16°; C21-B22-O23-H44 -4°; C2 on C3 equatorial; C6 on C5 axial; C17 on C5 equatorial; B22 on C21 equatorial; hydrogen bond O23-H···O20 2.09 Å", "delta_e_kj_per_mol": 14.47}
{"conformer": "3", "shape": "C1-C2-C3-C4 -174°; C4-C5-C17-O18 -176°; C5-C17-O18-H40 -174°; O20-C21-B22-O23 78°; C21-B22-O23-H44 -175°; C2 on C3 equatorial; C6 on C5 axial; C17 on C5 equatorial; B22 on C21 equatorial", "delta_e_kj_per_mol": 25.07}
{"conformer": "4", "shape": "C1-C2-C3-C4 -62°; C4-C5-C17-O18 -59°; C5-C17-O18-H40 180°; O20-C21-B22-O23 55°; C21-B22-O23-H44 -180°; C2 on C3 equatorial; C6 on C5 axial; C17 on C5 equatorial; B22 on C21 equatorial", "delta_e_kj_per_mol": 30.41}

**CC[C@@H]1C[C@H](C(=O)Nc2ccccc2)SC[C@@H]1OC[Si](C)(C)C**

{"conformer": "1", "shape": "C1-C2-C3-C4 180°; C4-C5-C6-O7 96°; C5-C6-N8-C9 174°; C6-N8-C9-C10 6°; C16-C17-O18-C19 62°; C2 on C3 equatorial; C6 on C5 equatorial; O18 on C17 axial", "delta_e_kj_per_mol": 0.00}
{"conformer": "2", "shape": "C1-C2-C3-C4 -160°; C4-C5-C6-O7 45°; C5-C6-N8-C9 179°; C6-N8-C9-C10 2°; C16-C17-O18-C19 167°; C2 on C3 axial; C6 on C5 axial; O18 on C17 equatorial", "delta_e_kj_per_mol": 15.82}
{"conformer": "3", "shape": "C1-C2-C3-C4 -150°; C4-C5-C6-O7 84°; C5-C6-N8-C9 176°; C6-N8-C9-C10 -179°; C16-C17-O18-C19 77°", "delta_e_kj_per_mol": 25.47}
{"conformer": "4", "shape": "C1-C2-C3-C4 -71°; C4-C5-C6-O7 14°; C5-C6-N8-C9 180°; C6-N8-C9-C10 6°; C16-C17-O18-C19 139°; C2 on C3 equatorial; C6 on C5 equatorial; O18 on C17 axial", "delta_e_kj_per_mol": 29.83}
{"conformer": "5", "shape": "C1-C2-C3-C4 68°; C4-C5-C6-O7 82°; C5-C6-N8-C9 176°; C6-N8-C9-C10 -179°; C16-C17-O18-C19 82°", "delta_e_kj_per_mol": 31.64}

**CC[C@@H]1C[C@H](C(=O)Nc2ccccc2)SC[C@H]1OC[Si](C)(C)C**

{"conformer": "1", "shape": "C1-C2-C3-C4 71°; C4-C5-C6-O7 93°; C5-C6-N8-C9 177°; C6-N8-C9-C10 -1°; C16-C17-O18-C19 -78°; C2 on C3 equatorial; C6 on C5 equatorial; O18 on C17 equatorial", "delta_e_kj_per_mol": 0.00}
{"conformer": "2", "shape": "C1-C2-C3-C4 -63°; C4-C5-C6-O7 13°; C5-C6-N8-C9 -180°; C6-N8-C9-C10 -173°; C16-C17-O18-C19 -75°; C2 on C3 equatorial; C6 on C5 equatorial; O18 on C17 equatorial", "delta_e_kj_per_mol": 0.46}
{"conformer": "3", "shape": "C1-C2-C3-C4 -142°; C4-C5-C6-O7 9°; C5-C6-N8-C9 -179°; C6-N8-C9-C10 1°; C16-C17-O18-C19 -85°; C2 on C3 equatorial; C6 on C5 equatorial; O18 on C17 equatorial", "delta_e_kj_per_mol": 5.97}
{"conformer": "4", "shape": "C1-C2-C3-C4 -66°; C4-C5-C6-O7 92°; C5-C6-N8-C9 176°; C6-N8-C9-C10 -177°; C16-C17-O18-C19 -75°; C2 on C3 equatorial; C6 on C5 equatorial; O18 on C17 equatorial", "delta_e_kj_per_mol": 11.17}
{"conformer": "5", "shape": "C1-C2-C3-C4 -139°; C4-C5-C6-O7 -78°; C5-C6-N8-C9 -174°; C6-N8-C9-C10 171°; C16-C17-O18-C19 -74°; C2 on C3 equatorial; C6 on C5 equatorial; O18 on C17 equatorial", "delta_e_kj_per_mol": 15.46}

**CC[C@@H]1C[C@@H]2[C@@H](CS[C@@H]2NC(C)=O)[C@H](C(=O)c2ccsn2)C1**

{"conformer": "1", "shape": "C1-C2-C3-C4 -72°; S8-C9-N10-C11 168°; C9-N10-C11-C12 178°; C6-C14-C15-O16 -23°; C14-C15-C17-C18 173°", "delta_e_kj_per_mol": 0.00}
{"conformer": "2", "shape": "C1-C2-C3-C4 -179°; S8-C9-N10-C11 163°; C9-N10-C11-C12 -180°; C6-C14-C15-O16 -24°; C14-C15-C17-C18 174°", "delta_e_kj_per_mol": 0.53}
{"conformer": "3", "shape": "C1-C2-C3-C4 -170°; S8-C9-N10-C11 154°; C9-N10-C11-C12 -178°; C6-C14-C15-O16 -108°; C14-C15-C17-C18 -175°", "delta_e_kj_per_mol": 1.73}
{"conformer": "4", "shape": "C1-C2-C3-C4 -176°; S8-C9-N10-C11 147°; C9-N10-C11-C12 -174°; C6-C14-C15-O16 -78°; C14-C15-C17-C18 -179°", "delta_e_kj_per_mol": 4.35}
{"conformer": "5", "shape": "C1-C2-C3-C4 71°; S8-C9-N10-C11 164°; C9-N10-C11-C12 179°; C6-C14-C15-O16 -24°; C14-C15-C17-C18 173°", "delta_e_kj_per_mol": 5.10}

**CC[C@@H]1C[C@@H]2[C@@H](CS[C@H]2NC(C)=O)[C@@H](C(=O)c2ccsn2)C1**

{"conformer": "1", "shape": "C1-C2-C3-C4 -57°; S8-C9-N10-C11 -166°; C9-N10-C11-C12 180°; C6-C14-C15-O16 104°; C14-C15-C17-C18 175°; C2 on C3 axial; C9 on C5 equatorial; C7 on C6 axial; C15 on C14 equatorial", "delta_e_kj_per_mol": 0.00}
{"conformer": "2", "shape": "C1-C2-C3-C4 -176°; S8-C9-N10-C11 -163°; C9-N10-C11-C12 176°; C6-C14-C15-O16 22°; C14-C15-C17-C18 -173°; C2 on C3 axial; C9 on C5 equatorial; C7 on C6 axial; C15 on C14 equatorial", "delta_e_kj_per_mol": 2.04}
{"conformer": "3", "shape": "C1-C2-C3-C4 -58°; S8-C9-N10-C11 -164°; C9-N10-C11-C12 176°; C6-C14-C15-O16 22°; C14-C15-C17-C18 -172°; C2 on C3 axial; C9 on C5 equatorial; C7 on C6 axial; C15 on C14 equatorial", "delta_e_kj_per_mol": 3.46}
{"conformer": "4", "shape": "C1-C2-C3-C4 -59°; S8-C9-N10-C11 -154°; C9-N10-C11-C12 1°; C6-C14-C15-O16 103°; C14-C15-C17-C18 173°; C2 on C3 axial; C9 on C5 equatorial; C7 on C6 axial; C15 on C14 equatorial", "delta_e_kj_per_mol": 15.53}
{"conformer": "5", "shape": "C1-C2-C3-C4 -174°; S8-C9-N10-C11 74°; C9-N10-C11-C12 -172°; C6-C14-C15-O16 104°; C14-C15-C17-C18 169°; C2 on C3 axial; C9 on C5 equatorial; C7 on C6 axial; C15 on C14 equatorial", "delta_e_kj_per_mol": 20.28}

**CC[C@@H]1C[C@@H]2[C@H](CS[C@@H]2NC(C)=O)[C@@H](C(=O)c2ccsn2)C1**

{"conformer": "1", "shape": "C1-C2-C3-C4 -61°; S8-C9-N10-C11 144°; C9-N10-C11-C12 -172°; C6-C14-C15-O16 73°; C14-C15-C17-C18 179°; C2 on C3 axial; C9 on C5 equatorial; C7 on C6 equatorial; C15 on C14 equatorial", "delta_e_kj_per_mol": 0.00}
{"conformer": "2", "shape": "C1-C2-C3-C4 -174°; S8-C9-N10-C11 146°; C9-N10-C11-C12 -176°; C6-C14-C15-O16 74°; C14-C15-C17-C18 178°; C2 on C3 axial; C9 on C5 equatorial; C7 on C6 equatorial; C15 on C14 equatorial", "delta_e_kj_per_mol": 0.59}
{"conformer": "3", "shape": "C1-C2-C3-C4 -174°; S8-C9-N10-C11 144°; C9-N10-C11-C12 -173°; C6-C14-C15-O16 -121°; C14-C15-C17-C18 180°; C2 on C3 axial; C9 on C5 equatorial; C7 on C6 equatorial; C15 on C14 equatorial", "delta_e_kj_per_mol": 5.34}
{"conformer": "4", "shape": "C1-C2-C3-C4 -61°; S8-C9-N10-C11 145°; C9-N10-C11-C12 -176°; C6-C14-C15-O16 -120°; C14-C15-C17-C18 178°; C2 on C3 axial; C9 on C5 equatorial; C7 on C6 equatorial; C15 on C14 equatorial", "delta_e_kj_per_mol": 5.60}
{"conformer": "5", "shape": "C1-C2-C3-C4 -177°; S8-C9-N10-C11 82°; C9-N10-C11-C12 15°; C6-C14-C15-O16 22°; C14-C15-C17-C18 -176°; C2 on C3 axial; C9 on C5 equatorial; C7 on C6 equatorial; C15 on C14 equatorial", "delta_e_kj_per_mol": 11.08}